Distorted molecules: calculated positions (Å), relaxed positions (Å), forces (eV/Å, ±0.009) and work on the way back, half of force times distance (eV); atoms in the order of the SMILES, hydrogens last

C=C[C@@H](OC(=O)CCOC)[N+](=O)[O-]

Positions:
C1 1.12 -0.16 -3.41
C2 2.16 -0.35 -2.67
C3 1.77 -0.49 -1.11
O4 0.33 -0.48 -0.83
C5 0.18 -0.24 0.29
O6 0.74 -0.22 1.23
C7 -1.57 -0.61 0.41
C8 -1.85 0.23 1.71
O9 -1.65 1.50 1.56
C10 -2.05 2.43 2.41
N11 2.48 -1.95 -0.79
O12 3.74 -1.74 -1.05
O13 1.60 -2.82 -0.50
H14 1.37 0.06 -4.56
H15 0.12 -0.10 -3.17
H16 3.18 -0.48 -2.83
H17 2.34 0.28 -0.49
H18 -2.10 -0.28 -0.30
H19 -1.60 -1.51 0.71
H20 -2.91 -0.04 2.00
H21 -1.18 -0.21 2.77
H22 -2.02 3.48 2.33
H23 -3.14 2.26 2.86
H24 -1.35 2.24 3.19

Relaxed positions:
C1 1.04 -0.13 -3.56
C2 2.01 -0.37 -2.68
C3 1.77 -0.56 -1.22
O4 0.42 -0.55 -0.93
C5 0.12 -0.45 0.40
O6 0.96 -0.29 1.24
C7 -1.36 -0.60 0.63
C8 -1.81 0.20 1.83
O9 -1.70 1.56 1.49
C10 -2.00 2.40 2.58
N11 2.37 -1.92 -0.83
O12 3.58 -1.98 -0.91
O13 1.62 -2.81 -0.48
H14 1.27 0.01 -4.60
H15 0.00 -0.08 -3.25
H16 3.05 -0.42 -2.98
H17 2.33 0.14 -0.61
H18 -1.90 -0.29 -0.26
H19 -1.54 -1.66 0.79
H20 -2.84 -0.05 2.08
H21 -1.18 -0.03 2.69
H22 -1.91 3.42 2.24
H23 -3.02 2.23 2.94
H24 -1.30 2.23 3.41

Forces:
C1 2.02 1.24 -6.61
C2 -1.98 -0.32 5.31
C3 3.05 -0.53 -1.75
O4 6.58 -1.74 -13.35
C5 -14.23 -1.11 4.18
O6 7.36 1.27 8.73
C7 6.57 7.39 6.24
C8 -1.04 -5.72 3.40
O9 1.10 2.80 -5.91
C10 -2.89 -0.92 5.33
N11 -1.65 3.84 -0.64
O12 -3.54 -3.10 1.58
O13 4.15 0.75 -0.64
H14 -0.90 -0.73 2.46
H15 -2.05 0.10 1.01
H16 1.00 0.16 -0.73
H17 -1.06 -1.34 -0.71
H18 -3.73 1.97 -5.39
H19 -0.34 -6.97 1.44
H20 0.56 0.65 -0.02
H21 -1.57 0.96 -3.00
H22 0.48 1.07 -2.13
H23 1.92 -0.11 -0.96
H24 0.19 0.39 2.15

Work:
C1 0.43
C2 0.13
C3 0.11
O4 1.02
C5 0.77
O6 0.81
C7 1.41
C8 0.27
O9 0.26
C10 0.39
N11 0.16
O12 0.77
O13 0.04
H14 0.01
H15 0.08
H16 -0.01
H17 0.14
H18 -0.49
H19 0.57
H20 0.02
H21 0.21
H22 0.09
H23 0.08
H24 0.24

Sum of the work: 7.53 eV. Energy above the relaxed shape: 7.97 eV

FC(F)(F)O[C@@H]1N[C@@H]1[SiH3]

Positions:
F1 0.19 2.86 1.14
C2 0.21 1.65 1.65
F3 1.14 1.60 2.61
F4 -0.96 1.44 2.17
O5 0.59 0.74 0.68
C6 -0.29 0.67 -0.36
N7 -1.40 -0.32 -0.23
C8 -0.26 -0.54 -1.19
Si9 0.86 -2.02 -0.73
H10 -0.58 1.63 -0.85
H11 -2.21 -0.02 -0.74
H12 -0.51 -0.39 -2.23
H13 0.25 -3.25 -1.29
H14 2.14 -1.87 -1.34
H15 0.91 -2.15 0.75

Relaxed positions:
F1 0.20 2.89 1.15
C2 0.22 1.65 1.64
F3 1.13 1.60 2.60
F4 -0.98 1.42 2.18
O5 0.56 0.74 0.70
C6 -0.34 0.65 -0.38
N7 -1.39 -0.32 -0.23
C8 -0.27 -0.57 -1.19
Si9 0.82 -2.03 -0.74
H10 -0.54 1.60 -0.84
H11 -2.23 0.00 -0.71
H12 -0.48 -0.42 -2.24
H13 0.21 -3.25 -1.30
H14 2.15 -1.84 -1.35
H15 0.93 -2.13 0.72

Forces:
F1 0.19 1.06 -0.35
C2 1.73 -0.88 -0.18
F3 -0.48 0.02 -0.48
F4 -0.87 -0.60 0.38
O5 -0.18 0.69 1.32
C6 -1.95 0.40 -1.37
N7 1.35 0.10 0.37
C8 0.36 -0.95 0.48
Si9 -1.50 0.23 0.50
H10 0.58 -0.85 0.65
H11 -0.37 0.36 -0.21
H12 0.12 0.06 -0.38
H13 -0.04 0.08 -0.01
H14 0.97 0.18 -0.31
H15 0.10 0.09 -0.40

Work:
F1 0.02
C2 0.01
F3 0.00
F4 0.02
O5 0.02
C6 0.06
N7 0.01
C8 0.01
Si9 0.03
H10 0.03
H11 0.00
H12 0.00
H13 0.00
H14 0.01
H15 0.01

Sum of the work: 0.22 eV. Energy above the relaxed shape: 0.22 eV

COC[C@@H]1C(=O)OC[C@H]1CCO

Positions:
C1 -0.87 -2.90 1.05
O2 -0.23 -1.72 0.62
C3 -0.71 -0.58 1.32
C4 0.03 0.66 0.85
C5 -0.54 1.83 1.64
O6 -0.72 1.87 2.82
O7 -0.88 2.84 0.82
C8 -0.45 2.56 -0.53
C9 -0.18 1.05 -0.62
C10 0.98 0.81 -1.59
C11 1.14 -0.63 -1.63
O12 2.04 -1.26 -0.84
H13 -0.69 -3.08 2.11
H14 -1.95 -2.84 0.88
H15 -0.47 -3.72 0.46
H16 -0.56 -0.70 2.39
H17 -1.78 -0.47 1.13
H18 1.09 0.57 1.09
H19 -1.24 2.89 -1.20
H20 0.45 3.14 -0.72
H21 -1.07 0.54 -0.99
H22 0.72 1.30 -2.53
H23 1.87 1.31 -1.21
H24 0.44 -1.20 -2.14
H25 2.00 -0.66 -2.76
H26 1.38 -1.56 -0.20

Relaxed positions:
C1 -0.87 -2.90 1.05
O2 -0.23 -1.72 0.62
C3 -0.71 -0.58 1.32
C4 0.03 0.66 0.85
C5 -0.54 1.83 1.64
O6 -0.72 1.87 2.82
O7 -0.88 2.84 0.82
C8 -0.45 2.56 -0.53
C9 -0.18 1.05 -0.62
C10 0.98 0.81 -1.59
C11 1.34 -0.64 -1.89
O12 2.04 -1.26 -0.84
H13 -0.69 -3.08 2.11
H14 -1.95 -2.84 0.88
H15 -0.47 -3.72 0.46
H16 -0.56 -0.70 2.39
H17 -1.78 -0.47 1.13
H18 1.09 0.57 1.09
H19 -1.24 2.89 -1.20
H20 0.45 3.14 -0.72
H21 -1.07 0.54 -0.99
H22 0.72 1.30 -2.53
H23 1.87 1.31 -1.21
H24 0.44 -1.20 -2.14
H25 2.00 -0.66 -2.76
H26 1.38 -1.56 -0.20

Forces:
C1 -0.02 -0.01 -0.01
O2 0.02 0.01 0.01
C3 -0.01 0.00 0.05
C4 0.04 -0.01 -0.05
C5 -0.03 0.10 0.00
O6 0.01 -0.03 -0.02
O7 -0.01 0.02 0.07
C8 -0.11 0.00 0.13
C9 -0.36 1.29 0.24
C10 -1.43 1.32 1.91
C11 6.24 0.33 -8.02
O12 -1.17 -0.54 2.39
H13 0.00 0.00 0.01
H14 0.02 0.00 0.00
H15 0.00 0.00 0.00
H16 0.00 0.00 0.00
H17 -0.01 0.01 -0.01
H18 0.01 0.00 0.03
H19 -0.02 0.02 -0.02
H20 -0.01 -0.01 0.01
H21 0.04 0.00 -0.03
H22 0.07 -0.53 -0.03
H23 0.02 -0.21 -0.04
H24 -1.87 -1.05 0.22
H25 -2.21 0.14 1.97
H26 0.80 -0.85 1.21

Work:
C1 0.00
O2 0.00
C3 0.00
C4 0.00
C5 0.00
O6 0.00
O7 0.00
C8 0.00
C9 0.00
C10 0.00
C11 1.66
O12 0.00
H13 0.00
H14 0.00
H15 0.00
H16 0.00
H17 0.00
H18 0.00
H19 0.00
H20 0.00
H21 0.00
H22 0.00
H23 0.00
H24 0.00
H25 0.00
H26 0.00

Sum of the work: 1.66 eV. Energy above the relaxed shape: 2.11 eV

C=C[C@@H](OC/C=C\C(F)F)C(N)=O

Positions:
C1 -1.25 0.58 -2.31
C2 -1.71 1.01 -1.30
C3 -1.28 0.93 0.22
O4 -0.14 -0.15 0.35
C5 -0.78 -1.26 0.24
C6 0.12 -2.28 0.35
C7 1.45 -2.11 0.25
C8 2.32 -0.97 0.02
F9 3.43 -1.35 -0.86
F10 2.57 -0.51 0.97
C11 -0.62 2.23 0.87
N12 0.68 2.18 1.30
O13 -1.28 3.29 0.65
H14 -1.77 0.79 -3.13
H15 -0.53 -0.16 -2.29
H16 -2.38 1.93 -1.30
H17 -2.16 0.73 0.94
H18 -1.56 -1.35 1.46
H19 -1.59 -1.57 -0.54
H20 -0.12 -3.33 0.59
H21 2.13 -3.16 0.22
H22 1.70 -0.37 -0.46
H23 1.08 1.13 1.23
H24 1.10 2.85 1.78

Relaxed positions:
C1 -1.28 0.64 -2.23
C2 -1.72 1.26 -1.14
C3 -1.21 0.99 0.25
O4 -0.25 -0.05 0.29
C5 -0.82 -1.33 0.42
C6 0.22 -2.39 0.41
C7 1.54 -2.27 0.22
C8 2.30 -1.01 -0.07
F9 3.50 -1.35 -0.62
F10 2.58 -0.34 1.09
C11 -0.61 2.28 0.83
N12 0.65 2.18 1.28
O13 -1.28 3.29 0.86
H14 -1.68 0.89 -3.20
H15 -0.52 -0.13 -2.17
H16 -2.47 2.04 -1.20
H17 -2.05 0.74 0.90
H18 -1.38 -1.39 1.36
H19 -1.54 -1.51 -0.39
H20 -0.16 -3.38 0.61
H21 2.16 -3.15 0.28
H22 1.80 -0.32 -0.74
H23 1.14 1.30 1.28
H24 1.07 3.00 1.68

Forces:
C1 4.40 -4.92 -6.06
C2 -4.78 8.19 12.69
C3 2.49 -0.25 0.90
O4 -2.65 6.02 -1.13
C5 -6.69 -3.10 3.50
C6 4.35 -4.30 0.44
C7 1.81 -6.89 -0.89
C8 -5.91 -11.20 -19.97
F9 -1.17 0.60 1.67
F10 9.02 10.90 22.52
C11 -1.23 2.48 -3.26
N12 -2.62 -7.82 -3.11
O13 1.55 -2.38 1.52
H14 -1.27 0.92 -3.80
H15 1.52 -1.37 -0.41
H16 0.21 -1.62 -0.23
H17 1.39 -0.40 -1.31
H18 1.39 -0.13 -2.99
H19 1.21 1.55 0.85
H20 -0.63 0.69 -0.39
H21 -1.95 2.69 0.49
H22 -1.42 3.13 -4.07
H23 -1.04 3.68 0.67
H24 2.00 3.52 2.38

Work:
C1 -0.46
C2 2.06
C3 0.09
O4 0.48
C5 0.56
C6 0.47
C7 0.65
C8 1.18
F9 0.16
F10 2.32
C11 0.12
N12 0.07
O13 0.16
H14 0.12
H15 -0.04
H16 -0.11
H17 0.10
H18 0.28
H19 0.14
H20 -0.01
H21 0.00
H22 0.58
H23 0.30
H24 0.11

Sum of the work: 9.34 eV. Energy above the relaxed shape: 8.78 eV

Nc1ccc(CC[C@@H](Br)C2CC2)cc1

Positions:
N1 -0.39 -4.28 1.51
C2 0.15 -3.28 0.64
C3 1.30 -2.39 0.93
C4 1.55 -1.32 0.16
C5 0.92 -1.07 -1.06
C6 1.03 0.21 -1.78
C7 0.32 1.46 -1.45
C8 0.26 1.93 0.04
Br9 2.21 2.51 0.45
C10 -0.48 2.99 0.33
C11 -1.00 3.07 1.84
C12 -1.99 2.58 0.73
C13 -0.23 -1.71 -1.32
C14 -0.71 -2.77 -0.55
H15 0.39 -4.69 2.15
H16 -0.83 -4.97 1.00
H17 1.75 -2.82 1.73
H18 2.46 -0.77 0.41
H19 1.04 -0.06 -2.95
H20 2.37 0.52 -1.72
H21 -0.83 1.07 -1.69
H22 0.48 2.24 -2.22
H23 0.16 0.93 0.66
H24 -0.52 3.89 -0.27
H25 -0.49 2.63 2.42
H26 -1.20 4.15 1.97
H27 -2.13 1.47 0.86
H28 -2.72 3.03 0.27
H29 -0.91 -1.49 -2.04
H30 -1.61 -3.24 -0.53

Relaxed positions:
N1 -0.33 -4.22 1.48
C2 0.07 -3.17 0.64
C3 1.22 -2.43 0.91
C4 1.58 -1.36 0.10
C5 0.80 -0.99 -1.00
C6 1.15 0.21 -1.84
C7 0.30 1.43 -1.50
C8 0.38 1.87 -0.05
Br9 2.21 2.50 0.35
C10 -0.59 2.96 0.29
C11 -1.01 3.14 1.71
C12 -1.97 2.53 0.73
C13 -0.35 -1.73 -1.25
C14 -0.72 -2.80 -0.45
H15 0.43 -4.65 1.98
H16 -0.90 -4.91 1.03
H17 1.84 -2.70 1.76
H18 2.47 -0.80 0.33
H19 1.01 -0.03 -2.89
H20 2.21 0.46 -1.70
H21 -0.76 1.19 -1.69
H22 0.56 2.27 -2.15
H23 0.25 1.03 0.62
H24 -0.52 3.85 -0.32
H25 -0.56 2.48 2.44
H26 -1.20 4.14 2.06
H27 -2.16 1.47 0.80
H28 -2.81 3.12 0.40
H29 -0.98 -1.47 -2.10
H30 -1.62 -3.36 -0.68

Forces:
N1 4.07 2.27 1.67
C2 -1.59 3.38 -2.62
C3 -4.96 -3.71 -1.52
C4 2.36 0.64 -0.76
C5 -0.62 2.01 1.46
C6 7.62 0.43 -3.36
C7 -4.55 -0.69 -0.18
C8 5.51 -7.24 -2.68
Br9 -0.10 -0.27 0.08
C10 -7.08 3.48 3.57
C11 -7.39 9.12 -11.51
C12 6.61 -5.13 3.75
C13 -1.38 -4.04 2.50
C14 5.48 -0.71 4.30
H15 -1.95 0.75 -1.57
H16 -1.05 -2.00 -1.14
H17 2.45 -0.04 2.68
H18 -0.26 0.38 -0.13
H19 -0.59 0.94 2.31
H20 -3.58 -0.75 -0.05
H21 2.09 1.40 0.73
H22 0.22 -0.31 0.85
H23 -0.04 2.36 -0.83
H24 0.58 0.07 0.03
H25 5.94 -6.37 7.81
H26 0.36 -0.89 0.82
H27 0.05 1.35 -0.70
H28 -3.87 3.05 -1.67
H29 -1.63 1.47 -2.83
H30 -2.71 -0.94 -0.98

Work:
N1 0.17
C2 0.25
C3 0.29
C4 0.05
C5 0.16
C6 0.56
C7 0.06
C8 0.67
Br9 0.00
C10 0.27
C11 1.10
C12 0.19
C13 0.21
C14 0.20
H15 0.11
H16 -0.04
H17 0.15
H18 0.00
H19 0.09
H20 0.31
H21 0.16
H22 0.03
H23 0.13
H24 0.00
H25 0.35
H26 0.04
H27 0.02
H28 0.20
H29 0.16
H30 0.14

Sum of the work: 6.02 eV. Energy above the relaxed shape: 6.32 eV